Calculated positions (Å), molecules relaxed and distorted. Atoms in the order of the SMILES, hydrogens last

## CS(=O)(=O)[C@@H]1COC(=O)[C@H]1CCO

2.207 eV higher:
Positions:
C1 -0.100 -1.509 -2.831
S2 -0.149 0.023 -1.951
O3 1.132 0.660 -2.061
O4 -1.322 0.865 -2.510
C5 -0.344 -0.390 -0.309
C6 -1.685 -1.039 0.020
O7 -1.942 -0.713 1.370
C8 -1.216 0.344 1.854
O9 -1.230 0.777 2.924
C10 -0.621 0.882 0.587
C11 0.835 1.577 1.062
C12 2.002 0.658 1.460
O13 1.466 -0.410 2.301
H14 -1.102 -2.065 -2.709
H15 0.730 -2.125 -2.375
H16 0.094 -1.326 -3.801
H17 0.562 -0.974 0.054
H18 -1.603 -2.128 -0.043
H19 -2.438 -0.636 -0.589
H20 -1.065 1.588 0.064
H21 0.539 2.225 1.827
H22 1.259 2.159 0.158
H23 2.367 0.088 0.605
H24 2.784 1.156 1.918
H25 1.084 -0.004 3.049

Relaxed:
Positions:
C1 -0.078 -1.483 -2.809
S2 -0.118 0.075 -1.981
O3 1.177 0.679 -2.100
O4 -1.286 0.786 -2.415
C5 -0.338 -0.362 -0.273
C6 -1.656 -1.074 0.029
O7 -1.955 -0.741 1.391
C8 -1.255 0.354 1.772
O9 -1.319 0.804 2.878
C10 -0.448 0.886 0.600
C11 0.829 1.594 1.027
C12 1.933 0.636 1.446
O13 1.460 -0.402 2.294
H14 -1.036 -1.983 -2.685
H15 0.741 -2.077 -2.413
H16 0.093 -1.257 -3.859
H17 0.516 -0.971 0.022
H18 -1.588 -2.156 -0.034
H19 -2.458 -0.707 -0.613
H20 -1.110 1.599 0.096
H21 0.566 2.249 1.860
H22 1.197 2.218 0.213
H23 2.350 0.137 0.572
H24 2.744 1.194 1.920
H25 1.045 -0.001 3.062

## CC(=O)O[C@@H](CO)CCN

Relaxed:
Positions:
C1 -1.758 -0.694 2.983
C2 -1.630 0.227 1.806
O3 -2.187 1.288 1.688
O4 -0.804 -0.297 0.880
C5 -0.589 0.489 -0.316
C6 0.490 1.522 -0.008
O7 0.944 2.173 -1.172
C8 -0.239 -0.503 -1.413
C9 1.126 -1.171 -1.269
N10 2.181 -0.320 -1.842
H11 -2.393 -0.237 3.733
H12 -0.773 -0.898 3.398
H13 -2.183 -1.642 2.661
H14 -1.519 0.996 -0.564
H15 1.314 1.020 0.511
H16 0.076 2.273 0.660
H17 1.549 1.538 -1.584
H18 -0.284 0.016 -2.372
H19 -1.020 -1.263 -1.424
H20 1.349 -1.325 -0.214
H21 1.097 -2.158 -1.737
H22 2.161 -0.392 -2.852
H23 3.094 -0.645 -1.554

3.958 eV higher:
Positions:
C1 -1.767 -0.772 2.940
C2 -1.657 0.242 1.804
O3 -2.267 1.426 1.757
O4 -0.843 -0.361 0.870
C5 -0.599 0.495 -0.312
C6 0.526 1.530 0.029
O7 0.925 2.095 -1.058
C8 -0.131 -0.514 -1.361
C9 1.087 -1.145 -1.325
N10 2.273 -0.359 -1.807
H11 -2.484 -0.246 3.805
H12 -0.710 -0.941 3.456
H13 -2.152 -1.653 2.698
H14 -1.490 0.944 -0.627
H15 1.388 1.037 0.600
H16 0.162 2.359 0.742
H17 1.519 1.522 -1.634
H18 -0.388 -0.064 -2.373
H19 -1.085 -1.156 -1.432
H20 1.324 -1.302 -0.193
H21 1.136 -2.295 -1.748
H22 2.144 -0.303 -3.007
H23 3.085 -0.654 -1.514